Tautomeric equilibria (calculated, isolated molecules, 298.15 K, ±1.5 kJ/mol)

tautomer A: tautomer B | ΔH (A to B) (kJ/mol) | ΔG (A to B) (kJ/mol) | B at equilibrium (%)
- CC(=O)CNCCO: C=C(O)CNCCO | 49 | 50 | <1
- CC(=O)CNCCO: CC(O)=CNCCO | 33 | 32 | <1
- CN(CS)C(=O)CS: CN(CS)C(O)C=S | 123 | 127 | <1
- CN(CS)C(=O)CS: CN(CS)C(O)=CS | 69 | 71 | <1
- 2-hydroxythiophene, Oc1cccs1: O=C1CC=CS1 | -19 | -19 | >99
- CCN=CC[N+](=O)[O-]: CCNC=C[N+](=O)[O-] | -24 | -21 | >99
- CCN=CC[N+](=O)[O-]: CCN=CC=[N+]([O-])O | 15 | 20 | <1
- CCN=CC[N+](=O)[O-]: CCNC=C=[N+]([O-])O | 163 | 160 | <1
- PC=CS: PCC=S | -2 | 1 | 43
- Nc1ccc(S)cn1: N=C1C=CC(=S)CN1 | 105 | 106 | <1
- Nc1ccc(S)cn1: NC1=NCC(=S)C=C1 | 94 | 95 | <1
- O=C(O)CNC(F)F: OC(O)=CNC(F)F | 90 | 90 | <1
- C#CCCC[N+](=O)[O-]: C#CCCC=[N+]([O-])O | 49 | 48 | <1